# Bond dissociation enthalpies (calculated, isolated molecules, 298.15 K, from a machine-learned potential, ±0.6 kcal/mol)

## Sc1cccc2cc(Cl)[nH]c12

{"bond": "S-H", "radicals_formed": "[S]c1cccc2cc(Cl)[nH]c12 + [H] (hydrogen atom)", "bond_dissociation_enthalpy_kcal_per_mol": 76.7}
{"bond": "N-H", "radicals_formed": "Sc1cccc2c1[N]C(Cl)=C2 + [H] (hydrogen atom)", "bond_dissociation_enthalpy_kcal_per_mol": 88.0}
{"bond": "C-S", "radicals_formed": "[SH] (sulfanyl radical) + Clc1cc2ccc[c]c2[nH]1", "bond_dissociation_enthalpy_kcal_per_mol": 90.3}
{"bond": "C-Cl", "radicals_formed": "Sc1cccc2c[c][nH]c12 + [Cl] (chlorine atom)", "bond_dissociation_enthalpy_kcal_per_mol": 101.5}
{"bond": "C-H", "radicals_formed": "Sc1c[c]cc2cc(Cl)[nH]c12 + [H] (hydrogen atom)", "bond_dissociation_enthalpy_kcal_per_mol": 113.1}
{"bond": "C-H", "radicals_formed": "Sc1cc[c]c2cc(Cl)[nH]c12 + [H] (hydrogen atom)", "bond_dissociation_enthalpy_kcal_per_mol": 113.5}
{"bond": "C-H", "radicals_formed": "Sc1[c]ccc2cc(Cl)[nH]c12 + [H] (hydrogen atom)", "bond_dissociation_enthalpy_kcal_per_mol": 114.0}
{"bond": "C-H", "radicals_formed": "Sc1cccc2[c]c(Cl)[nH]c12 + [H] (hydrogen atom)", "bond_dissociation_enthalpy_kcal_per_mol": 121.1}

## c1cc(C2CC2)c2[nH]c(C3CC3)cc2c1

{"bond": "N-H", "radicals_formed": "C1=C(C2CC2)[N]c2c1cccc2C1CC1 + [H] (hydrogen atom)", "bond_dissociation_enthalpy_kcal_per_mol": 90.5}
{"bond": "C-H", "radicals_formed": "c1cc(C2CC2)c2[nH]c([C]3CC3)cc2c1 + [H] (hydrogen atom)", "bond_dissociation_enthalpy_kcal_per_mol": 95.5}
{"bond": "C-H", "radicals_formed": "c1cc([C]2CC2)c2[nH]c(C3CC3)cc2c1 + [H] (hydrogen atom)", "bond_dissociation_enthalpy_kcal_per_mol": 96.2}
{"bond": "C-H", "radicals_formed": "[CH]1CC1c1cc2cccc(C3CC3)c2[nH]1 + [H] (hydrogen atom)", "bond_dissociation_enthalpy_kcal_per_mol": 108.6}
{"bond": "C-H", "radicals_formed": "[CH]1CC1c1cccc2cc(C3CC3)[nH]c12 + [H] (hydrogen atom)", "bond_dissociation_enthalpy_kcal_per_mol": 109.0}
{"bond": "C-H", "radicals_formed": "[c]1cc(C2CC2)c2[nH]c(C3CC3)cc2c1 + [H] (hydrogen atom)", "bond_dissociation_enthalpy_kcal_per_mol": 112.8}
{"bond": "C-H", "radicals_formed": "[c]1ccc(C2CC2)c2[nH]c(C3CC3)cc12 + [H] (hydrogen atom)", "bond_dissociation_enthalpy_kcal_per_mol": 113.1}
{"bond": "C-H", "radicals_formed": "[c]1ccc2cc(C3CC3)[nH]c2c1C1CC1 + [H] (hydrogen atom)", "bond_dissociation_enthalpy_kcal_per_mol": 113.2}
{"bond": "C-C", "radicals_formed": "[c]1cccc2cc(C3CC3)[nH]c12 + [CH]1CC1", "bond_dissociation_enthalpy_kcal_per_mol": 113.8}
{"bond": "C-H", "radicals_formed": "[c]1c(C2CC2)[nH]c2c(C3CC3)cccc12 + [H] (hydrogen atom)", "bond_dissociation_enthalpy_kcal_per_mol": 119.6}
{"bond": "C-C", "radicals_formed": "[c]1cc2cccc(C3CC3)c2[nH]1 + [CH]1CC1", "bond_dissociation_enthalpy_kcal_per_mol": 120.1}

## c1ccc(-c2cccc3cc(C4CC4)[nH]c23)cc1

{"bond": "N-H", "radicals_formed": "C1=C(C2CC2)[N]c2c1cccc2-c1ccccc1 + [H] (hydrogen atom)", "bond_dissociation_enthalpy_kcal_per_mol": 90.0}
{"bond": "C-H", "radicals_formed": "c1ccc(-c2cccc3cc([C]4CC4)[nH]c23)cc1 + [H] (hydrogen atom)", "bond_dissociation_enthalpy_kcal_per_mol": 95.5}
{"bond": "C-H", "radicals_formed": "[CH]1CC1c1cc2cccc(-c3ccccc3)c2[nH]1 + [H] (hydrogen atom)", "bond_dissociation_enthalpy_kcal_per_mol": 108.5}
{"bond": "C-H", "radicals_formed": "[c]1ccccc1-c1cccc2cc(C3CC3)[nH]c12 + [H] (hydrogen atom)", "bond_dissociation_enthalpy_kcal_per_mol": 111.6}
{"bond": "C-H", "radicals_formed": "[c]1cccc(-c2cccc3cc(C4CC4)[nH]c23)c1 + [H] (hydrogen atom)", "bond_dissociation_enthalpy_kcal_per_mol": 112.4}
{"bond": "C-H", "radicals_formed": "[c]1ccc(-c2cccc3cc(C4CC4)[nH]c23)cc1 + [H] (hydrogen atom)", "bond_dissociation_enthalpy_kcal_per_mol": 112.9}
{"bond": "C-H", "radicals_formed": "[c]1cc(-c2ccccc2)c2[nH]c(C3CC3)cc2c1 + [H] (hydrogen atom)", "bond_dissociation_enthalpy_kcal_per_mol": 112.9}
{"bond": "C-H", "radicals_formed": "[c]1ccc2cc(C3CC3)[nH]c2c1-c1ccccc1 + [H] (hydrogen atom)", "bond_dissociation_enthalpy_kcal_per_mol": 113.1}
{"bond": "C-H", "radicals_formed": "[c]1ccc(-c2ccccc2)c2[nH]c(C3CC3)cc12 + [H] (hydrogen atom)", "bond_dissociation_enthalpy_kcal_per_mol": 113.2}
{"bond": "C-C", "radicals_formed": "[c]1ccccc1 (phenyl radical) + [c]1cccc2cc(C3CC3)[nH]c12", "bond_dissociation_enthalpy_kcal_per_mol": 119.6}
{"bond": "C-H", "radicals_formed": "[c]1c(C2CC2)[nH]c2c(-c3ccccc3)cccc12 + [H] (hydrogen atom)", "bond_dissociation_enthalpy_kcal_per_mol": 119.7}
{"bond": "C-C", "radicals_formed": "[c]1cc2cccc(-c3ccccc3)c2[nH]1 + [CH]1CC1", "bond_dissociation_enthalpy_kcal_per_mol": 120.2}

## c1ccc(Cc2cccc3cc[nH]c23)cc1

{"bond": "C-H", "radicals_formed": "[CH](c1ccccc1)c1cccc2cc[nH]c12 + [H] (hydrogen atom)", "bond_dissociation_enthalpy_kcal_per_mol": 83.8}
{"bond": "C-C", "radicals_formed": "[c]1ccccc1 (phenyl radical) + [CH2]c1cccc2cc[nH]c12", "bond_dissociation_enthalpy_kcal_per_mol": 91.3}
{"bond": "N-H", "radicals_formed": "C1=Cc2cccc(Cc3ccccc3)c2[N]1 + [H] (hydrogen atom)", "bond_dissociation_enthalpy_kcal_per_mol": 92.7}
{"bond": "C-C", "radicals_formed": "[CH2]c1ccccc1 (benzyl radical) + [c]1cccc2cc[nH]c12", "bond_dissociation_enthalpy_kcal_per_mol": 93.7}
{"bond": "C-H", "radicals_formed": "[c]1ccccc1Cc1cccc2cc[nH]c12 + [H] (hydrogen atom)", "bond_dissociation_enthalpy_kcal_per_mol": 112.5}
{"bond": "C-H", "radicals_formed": "[c]1cccc(Cc2cccc3cc[nH]c23)c1 + [H] (hydrogen atom)", "bond_dissociation_enthalpy_kcal_per_mol": 112.5}
{"bond": "C-H", "radicals_formed": "[c]1cc(Cc2ccccc2)c2[nH]ccc2c1 + [H] (hydrogen atom)", "bond_dissociation_enthalpy_kcal_per_mol": 112.9}
{"bond": "C-H", "radicals_formed": "[c]1ccc(Cc2cccc3cc[nH]c23)cc1 + [H] (hydrogen atom)", "bond_dissociation_enthalpy_kcal_per_mol": 112.9}
{"bond": "C-H", "radicals_formed": "[c]1ccc2cc[nH]c2c1Cc1ccccc1 + [H] (hydrogen atom)", "bond_dissociation_enthalpy_kcal_per_mol": 112.9}
{"bond": "C-H", "radicals_formed": "[c]1ccc(Cc2ccccc2)c2[nH]ccc12 + [H] (hydrogen atom)", "bond_dissociation_enthalpy_kcal_per_mol": 113.2}
{"bond": "C-H", "radicals_formed": "[c]1cc2cccc(Cc3ccccc3)c2[nH]1 + [H] (hydrogen atom)", "bond_dissociation_enthalpy_kcal_per_mol": 118.9}
{"bond": "C-H", "radicals_formed": "[c]1c[nH]c2c(Cc3ccccc3)cccc12 + [H] (hydrogen atom)", "bond_dissociation_enthalpy_kcal_per_mol": 119.8}

## c1ccc2[nH]c(C3CC3)cc2c1

{"bond": "N-H", "radicals_formed": "C1=C(C2CC2)[N]c2ccccc21 + [H] (hydrogen atom)", "bond_dissociation_enthalpy_kcal_per_mol": 88.8}
{"bond": "C-H", "radicals_formed": "c1ccc2[nH]c([C]3CC3)cc2c1 + [H] (hydrogen atom)", "bond_dissociation_enthalpy_kcal_per_mol": 95.0}
{"bond": "C-H", "radicals_formed": "[CH]1CC1c1cc2ccccc2[nH]1 + [H] (hydrogen atom)", "bond_dissociation_enthalpy_kcal_per_mol": 108.2}
{"bond": "C-H", "radicals_formed": "[c]1ccc2[nH]c(C3CC3)cc2c1 + [H] (hydrogen atom)", "bond_dissociation_enthalpy_kcal_per_mol": 112.5}
{"bond": "C-H", "radicals_formed": "[c]1cccc2cc(C3CC3)[nH]c12 + [H] (hydrogen atom)", "bond_dissociation_enthalpy_kcal_per_mol": 112.9}
{"bond": "C-H", "radicals_formed": "[c]1cccc2[nH]c(C3CC3)cc12 + [H] (hydrogen atom)", "bond_dissociation_enthalpy_kcal_per_mol": 112.9}
{"bond": "C-H", "radicals_formed": "[c]1ccc2cc(C3CC3)[nH]c2c1 + [H] (hydrogen atom)", "bond_dissociation_enthalpy_kcal_per_mol": 112.9}
{"bond": "C-C", "radicals_formed": "[c]1cc2ccccc2[nH]1 + [CH]1CC1", "bond_dissociation_enthalpy_kcal_per_mol": 119.7}
{"bond": "C-H", "radicals_formed": "[c]1c(C2CC2)[nH]c2ccccc12 + [H] (hydrogen atom)", "bond_dissociation_enthalpy_kcal_per_mol": 119.8}

## Brc1ccc2cccc(Cc3ccccc3)c2c1

{"bond": "C-Br", "radicals_formed": "[Br] (bromine atom) + [c]1ccc2cccc(Cc3ccccc3)c2c1", "bond_dissociation_enthalpy_kcal_per_mol": 82.4}
{"bond": "C-H", "radicals_formed": "Brc1ccc2cccc([CH]c3ccccc3)c2c1 + [H] (hydrogen atom)", "bond_dissociation_enthalpy_kcal_per_mol": 83.7}
{"bond": "C-C", "radicals_formed": "[CH2]c1cccc2ccc(Br)cc12 + [c]1ccccc1 (phenyl radical)", "bond_dissociation_enthalpy_kcal_per_mol": 90.1}
{"bond": "C-C", "radicals_formed": "Brc1ccc2ccc[c]c2c1 + [CH2]c1ccccc1 (benzyl radical)", "bond_dissociation_enthalpy_kcal_per_mol": 91.8}
{"bond": "C-H", "radicals_formed": "Brc1ccc2cccc(Cc3c[c]ccc3)c2c1 + [H] (hydrogen atom)", "bond_dissociation_enthalpy_kcal_per_mol": 112.5}
{"bond": "C-H", "radicals_formed": "Brc1ccc2cccc(Cc3[c]cccc3)c2c1 + [H] (hydrogen atom)", "bond_dissociation_enthalpy_kcal_per_mol": 112.5}
{"bond": "C-H", "radicals_formed": "Brc1ccc2cc[c]c(Cc3ccccc3)c2c1 + [H] (hydrogen atom)", "bond_dissociation_enthalpy_kcal_per_mol": 112.7}
{"bond": "C-H", "radicals_formed": "Brc1ccc2c[c]cc(Cc3ccccc3)c2c1 + [H] (hydrogen atom)", "bond_dissociation_enthalpy_kcal_per_mol": 112.9}
{"bond": "C-H", "radicals_formed": "Brc1ccc2cccc(Cc3cc[c]cc3)c2c1 + [H] (hydrogen atom)", "bond_dissociation_enthalpy_kcal_per_mol": 112.9}
{"bond": "C-H", "radicals_formed": "Brc1c[c]c2cccc(Cc3ccccc3)c2c1 + [H] (hydrogen atom)", "bond_dissociation_enthalpy_kcal_per_mol": 113.0}
{"bond": "C-H", "radicals_formed": "Brc1[c]c2c(Cc3ccccc3)cccc2cc1 + [H] (hydrogen atom)", "bond_dissociation_enthalpy_kcal_per_mol": 113.1}
{"bond": "C-H", "radicals_formed": "Brc1ccc2[c]ccc(Cc3ccccc3)c2c1 + [H] (hydrogen atom)", "bond_dissociation_enthalpy_kcal_per_mol": 113.4}
{"bond": "C-H", "radicals_formed": "Brc1[c]cc2cccc(Cc3ccccc3)c2c1 + [H] (hydrogen atom)", "bond_dissociation_enthalpy_kcal_per_mol": 114.1}

## Brc1cccc2ccc(C3CC3)cc12

{"bond": "C-Br", "radicals_formed": "[Br] (bromine atom) + [c]1cccc2ccc(C3CC3)cc12", "bond_dissociation_enthalpy_kcal_per_mol": 82.5}
{"bond": "C-H", "radicals_formed": "Brc1cccc2ccc([C]3CC3)cc12 + [H] (hydrogen atom)", "bond_dissociation_enthalpy_kcal_per_mol": 96.7}
{"bond": "C-H", "radicals_formed": "Brc1cccc2ccc(C3[CH]C3)cc12 + [H] (hydrogen atom)", "bond_dissociation_enthalpy_kcal_per_mol": 108.3}
{"bond": "C-H", "radicals_formed": "Brc1cccc2c[c]c(C3CC3)cc12 + [H] (hydrogen atom)", "bond_dissociation_enthalpy_kcal_per_mol": 112.2}
{"bond": "C-H", "radicals_formed": "Brc1cccc2ccc(C3CC3)[c]c12 + [H] (hydrogen atom)", "bond_dissociation_enthalpy_kcal_per_mol": 112.9}
{"bond": "C-H", "radicals_formed": "Brc1cccc2[c]cc(C3CC3)cc12 + [H] (hydrogen atom)", "bond_dissociation_enthalpy_kcal_per_mol": 113.0}
{"bond": "C-H", "radicals_formed": "Brc1c[c]cc2ccc(C3CC3)cc12 + [H] (hydrogen atom)", "bond_dissociation_enthalpy_kcal_per_mol": 113.0}
{"bond": "C-C", "radicals_formed": "Brc1cccc2cc[c]cc12 + [CH]1CC1", "bond_dissociation_enthalpy_kcal_per_mol": 113.4}
{"bond": "C-H", "radicals_formed": "Brc1cc[c]c2ccc(C3CC3)cc12 + [H] (hydrogen atom)", "bond_dissociation_enthalpy_kcal_per_mol": 113.5}
{"bond": "C-H", "radicals_formed": "Brc1[c]ccc2ccc(C3CC3)cc12 + [H] (hydrogen atom)", "bond_dissociation_enthalpy_kcal_per_mol": 113.7}

## Brc1cccc2ccc(Cc3ccccc3)cc12

{"bond": "C-H", "radicals_formed": "Brc1cccc2ccc([CH]c3ccccc3)cc12 + [H] (hydrogen atom)", "bond_dissociation_enthalpy_kcal_per_mol": 82.5}
{"bond": "C-Br", "radicals_formed": "[Br] (bromine atom) + [c]1cccc2ccc(Cc3ccccc3)cc12", "bond_dissociation_enthalpy_kcal_per_mol": 82.5}
{"bond": "C-C", "radicals_formed": "[CH2]c1ccc2cccc(Br)c2c1 + [c]1ccccc1 (phenyl radical)", "bond_dissociation_enthalpy_kcal_per_mol": 90.1}
{"bond": "C-C", "radicals_formed": "Brc1cccc2cc[c]cc12 + [CH2]c1ccccc1 (benzyl radical)", "bond_dissociation_enthalpy_kcal_per_mol": 91.7}
{"bond": "C-H", "radicals_formed": "Brc1cccc2ccc(Cc3c[c]ccc3)cc12 + [H] (hydrogen atom)", "bond_dissociation_enthalpy_kcal_per_mol": 112.5}
{"bond": "C-H", "radicals_formed": "Brc1cccc2ccc(Cc3[c]cccc3)cc12 + [H] (hydrogen atom)", "bond_dissociation_enthalpy_kcal_per_mol": 112.6}
{"bond": "C-H", "radicals_formed": "Brc1cccc2ccc(Cc3cc[c]cc3)cc12 + [H] (hydrogen atom)", "bond_dissociation_enthalpy_kcal_per_mol": 112.9}
{"bond": "C-H", "radicals_formed": "Brc1c[c]cc2ccc(Cc3ccccc3)cc12 + [H] (hydrogen atom)", "bond_dissociation_enthalpy_kcal_per_mol": 113.0}
{"bond": "C-H", "radicals_formed": "Brc1cccc2[c]cc(Cc3ccccc3)cc12 + [H] (hydrogen atom)", "bond_dissociation_enthalpy_kcal_per_mol": 113.0}
{"bond": "C-H", "radicals_formed": "Brc1cccc2ccc(Cc3ccccc3)[c]c12 + [H] (hydrogen atom)", "bond_dissociation_enthalpy_kcal_per_mol": 113.2}
{"bond": "C-H", "radicals_formed": "Brc1cccc2c[c]c(Cc3ccccc3)cc12 + [H] (hydrogen atom)", "bond_dissociation_enthalpy_kcal_per_mol": 113.3}
{"bond": "C-H", "radicals_formed": "Brc1cc[c]c2ccc(Cc3ccccc3)cc12 + [H] (hydrogen atom)", "bond_dissociation_enthalpy_kcal_per_mol": 113.6}
{"bond": "C-H", "radicals_formed": "Brc1[c]ccc2ccc(Cc3ccccc3)cc12 + [H] (hydrogen atom)", "bond_dissociation_enthalpy_kcal_per_mol": 113.8}